Computed bond dissociation enthalpy by substituent (gas phase, 298.15 K, from a machine-learned potential, ±2 kJ/mol):

| substituent | molecule | product | bond dissociation enthalpy (kJ/mol) |
| --- | --- | --- | --- |
| 4-methylphenyl | Cc1ccc(CCC(Cl)C(F)(F)F)cc1 | [CH2]c1ccc(C)cc1 + [CH2]C(Cl)C(F)(F)F | 332 |
| acetyl | CC(=O)CCC(Cl)C(F)(F)F | [CH2]C(C)=O + [CH2]C(Cl)C(F)(F)F | 360 |
| phenoxy | FC(F)(F)C(Cl)CCOc1ccccc1 | [CH2]C(Cl)C(F)(F)F + [CH2]Oc1ccccc1 | 375 |
| acetoxy | CC(=O)OCCC(Cl)C(F)(F)F | [CH2]OC(C)=O + [CH2]C(Cl)C(F)(F)F | 378 |
| bromo | FC(F)(F)C(Cl)CCBr | [CH2]C(Cl)C(F)(F)F + [CH2]Br | 379 |
| H | CCC(Cl)C(F)(F)F | [CH3] + [CH2]C(Cl)C(F)(F)F | 380 |